Bond dissociation enthalpy by substituent (computed, gas phase, 298.15 K, ±1.9 kJ/mol)

| substituent | molecule | product | bond dissociation enthalpy (kJ/mol) |
| --- | --- | --- | --- |
| hydroxymethyl | C=CC(C)CCCO | [CH2]C(C)C=C + [CH2]CO | 375 |
| carboxy | C=CC(C)CCC(=O)O | [CH2]C(C)C=C + [CH2]C(=O)O | 365 |
| vinyl | C=CCCC(C)C=C | [CH2]C=C + [CH2]C(C)C=C | 316 |
| phenyl | C=CC(C)CCc1ccccc1 | [CH2]C(C)C=C + [CH2]c1ccccc1 | 328 |
| chloro | C=CC(C)CCCl | [CH2]C(C)C=C + [CH2]Cl | 376 |
| mercapto | C=CC(C)CCS | [CH2]C(C)C=C + [CH2]S | 353 |
| methoxycarbonyl | C=CC(C)CCC(=O)OC | [CH2]C(C)C=C + [CH2]C(=O)OC | 363 |
| fluoro | C=CC(C)CCF | [CH2]C(C)C=C + [CH2]F | 388 |
| amino | C=CC(C)CCN | [CH2]C(C)C=C + [CH2]N | 345 |
| tert-butyl | C=CC(C)CCC(C)(C)C | [CH2]C(C)C=C + [CH2]C(C)(C)C | 374 |
| carbamoyl | C=CC(C)CCC(N)=O | [CH2]C(C)C=C + [CH2]C(N)=O | 367 |
| methoxy | C=CC(C)CCOC | [CH2]C(C)C=C + [CH2]OC | 366 |
| acetoxy | C=CC(C)CCOC(C)=O | [CH2]C(C)C=C + [CH2]OC(C)=O | 378 |
| benzyl | C=CC(C)CCCc1ccccc1 | [CH2]C(C)C=C + [CH2]Cc1ccccc1 | 378 |
| acetamido | C=CC(C)CCNC(C)=O | [CH2]C(C)C=C + [CH2]NC(C)=O | 353 |
| cyclopropyl | C=CC(C)CCC1CC1 | [CH2]C(C)C=C + [CH2]C1CC1 | 364 |
| trifluoromethyl | C=CC(C)CCC(F)(F)F | [CH2]C(C)C=C + [CH2]C(F)(F)F | 393 |
| cyano | C=CC(C)CCC#N | [CH2]C(C)C=C + [CH2]C#N | 355 |
| acetyl | C=CC(C)CCC(C)=O | [CH2]C(C)C=C + [CH2]C(C)=O | 357 |
| dimethylamino | C=CC(C)CCN(C)C | [CH2]C(C)C=C + [CH2]N(C)C | 342 |

| substituent | molecule | product | bond dissociation enthalpy (kJ/mol) |
| --- | --- | --- | --- |
| ethyl | CCc1ccon1 | CCc1c[c]on1 + [H] | 494 |
| silyl | [SiH3]c1ccon1 | [SiH3]c1c[c]on1 + [H] | 494 |
| bromo | Brc1ccon1 | Brc1c[c]on1 + [H] | 497 |
| 4-aminophenyl | Nc1ccc(-c2ccon2)cc1 | Nc1ccc(-c2c[c]on2)cc1 + [H] | 495 |
| hydroxy | Oc1ccon1 | Oc1c[c]on1 + [H] | 496 |
| 4-cyanophenyl | N#Cc1ccc(-c2ccon2)cc1 | N#Cc1ccc(-c2c[c]on2)cc1 + [H] | 498 |
| 2-furyl | c1coc(-c2ccon2)c1 | [c]1cc(-c2ccco2)no1 + [H] | 498 |
| acetoxy | CC(=O)Oc1ccon1 | CC(=O)Oc1c[c]on1 + [H] | 496 |
| benzyl | c1ccc(Cc2ccon2)cc1 | [c]1cc(Cc2ccccc2)no1 + [H] | 495 |
| propynyl | CC#Cc1ccon1 | CC#Cc1c[c]on1 + [H] | 496 |
| oxiranyl | c1cc(C2CO2)no1 | [c]1cc(C2CO2)no1 + [H] | 497 |
| amino | Nc1ccon1 | Nc1c[c]on1 + [H] | 494 |
| isopropenyl | C=C(C)c1ccon1 | C=C(C)c1c[c]on1 + [H] | 496 |
| difluoromethyl | FC(F)c1ccon1 | FC(F)c1c[c]on1 + [H] | 500 |
| phenoxy | c1ccc(Oc2ccon2)cc1 | [c]1cc(Oc2ccccc2)no1 + [H] | 495 |
| methoxy | COc1ccon1 | COc1c[c]on1 + [H] | 495 |
| aminomethyl | NCc1ccon1 | NCc1c[c]on1 + [H] | 495 |
| 2-hydroxyethyl | OCCc1ccon1 | OCCc1c[c]on1 + [H] | 497 |
| 4-nitrophenyl | O=[N+]([O-])c1ccc(-c2ccon2)cc1 | O=[N+]([O-])c1ccc(-c2c[c]on2)cc1 + [H] | 499 |
| methoxymethyl | COCc1ccon1 | COCc1c[c]on1 + [H] | 496 |

| substituent | molecule | product | bond dissociation enthalpy (kJ/mol) |
| --- | --- | --- | --- |
| vinyl | C=Cc1ccc(N=[N+]=[N-])cc1 | C=Cc1[c]cc(N=[N+]=[N-])cc1 + [H] | 470 |
| methylthio | CSc1ccc(N=[N+]=[N-])cc1 | CSc1[c]cc(N=[N+]=[N-])cc1 + [H] | 470 |
| carbamoyl | [N-]=[N+]=Nc1ccc(C(N)=O)cc1 | [N-]=[N+]=Nc1c[c]c(C(N)=O)cc1 + [H] | 482 |
| hydroxy | [N-]=[N+]=Nc1ccc(O)cc1 | [N-]=[N+]=Nc1c[c]c(O)cc1 + [H] | 481 |
| H | [N-]=[N+]=Nc1ccccc1 | [N-]=[N+]=Nc1c[c]ccc1 + [H] | 472 |
| mercapto | [N-]=[N+]=Nc1ccc(S)cc1 | [N-]=[N+]=Nc1c[c]c(S)cc1 + [H] | 473 |
| methylsulfonyl | CS(=O)(=O)c1ccc(N=[N+]=[N-])cc1 | CS(=O)(=O)c1[c]cc(N=[N+]=[N-])cc1 + [H] | 480 |
| carboxy | [N-]=[N+]=Nc1ccc(C(=O)O)cc1 | [N-]=[N+]=Nc1c[c]c(C(=O)O)cc1 + [H] | 482 |